Enthalpies of homolysis, computed (gas phase, 298.15 K, some bonds left out, ±1.9 kJ/mol):

NCC1OC1C1CO1:

bond,radicals formed,enthalpy of homolysis (kJ/mol)
C-N,amino radical ([NH2]) + [CH2]C1OC1C1CO1,354.1
C-H,N[CH]C1OC1C1CO1 + hydrogen atom ([H]),371.4
C-C,[CH2]N + [CH]1OC1C1CO1,378.7
N-H,[NH]CC1OC1C1CO1 + hydrogen atom ([H]),425.1
C-C,NCC1[CH]O1 + [CH]1CO1,426.9
C-H,NCC1O[C]1C1CO1 + hydrogen atom ([H]),429.7
C-H,NC[C]1OC1C1CO1 + hydrogen atom ([H]),435.0
C-H,NCC1OC1[C]1CO1 + hydrogen atom ([H]),435.2
C-H,NCC1OC1C1[CH]O1 + hydrogen atom ([H]),439.3

O=C(O)C1OC1C(F)F:

bond,radicals formed,enthalpy of homolysis (kJ/mol)
C-C,O=[C]O + FC(F)C1[CH]O1,395.1
C-C,O=C(O)C1[CH]O1 + F[CH]F,409.3
C-H,O=C(O)C1OC1[C](F)F + hydrogen atom ([H]),422.2
C-H,O=C(O)[C]1OC1C(F)F + hydrogen atom ([H]),430.4
C-H,O=C(O)C1O[C]1C(F)F + hydrogen atom ([H]),438.9
C-O,O=[C]C1OC1C(F)F + hydroxyl radical ([OH]),459.5
O-H,[O]C(=O)C1OC1C(F)F + hydrogen atom ([H]),465.8
C-F,O=C(O)C1OC1[CH]F + fluorine atom ([F]),491.3

O=C(O)CC1OC1Br:

bond,radicals formed,enthalpy of homolysis (kJ/mol)
C-Br,O=C(O)CC1[CH]O1 + bromine atom ([Br]),311.0
C-C,O=[C]O + [CH2]C1OC1Br,373.0
C-C,[CH2]C(=O)O + BrC1[CH]O1,386.0
C-H,O=C(O)[CH]C1OC1Br + hydrogen atom ([H]),390.6
C-H,O=C(O)CC1O[C]1Br + hydrogen atom ([H]),424.5
C-H,O=C(O)C[C]1OC1Br + hydrogen atom ([H]),433.2
C-O,O=[C]CC1OC1Br + hydroxyl radical ([OH]),460.3
O-H,[O]C(=O)CC1OC1Br + hydrogen atom ([H]),464.5

O=C(O)CC1OC1Cl:

bond,radicals formed,enthalpy of homolysis (kJ/mol)
C-Cl,O=C(O)CC1[CH]O1 + chlorine atom ([Cl]),373.5
C-C,O=[C]O + [CH2]C1OC1Cl,373.6
C-C,[CH2]C(=O)O + ClC1[CH]O1,385.8
C-H,O=C(O)[CH]C1OC1Cl + hydrogen atom ([H]),391.1
C-H,O=C(O)CC1O[C]1Cl + hydrogen atom ([H]),428.4
C-H,O=C(O)C[C]1OC1Cl + hydrogen atom ([H]),433.9
C-O,O=[C]CC1OC1Cl + hydroxyl radical ([OH]),460.2
O-H,[O]C(=O)CC1OC1Cl + hydrogen atom ([H]),464.7

OB(O)C1OC1C1CO1:

bond,radicals formed,enthalpy of homolysis (kJ/mol)
C-H,OB(O)[C]1OC1C1CO1 + hydrogen atom ([H]),404.5
C-H,OB(O)C1O[C]1C1CO1 + hydrogen atom ([H]),416.8
C-C,OB(O)C1[CH]O1 + [CH]1CO1,425.3
C-H,OB(O)C1OC1[C]1CO1 + hydrogen atom ([H]),431.8
C-H,OB(O)C1OC1C1[CH]O1 + hydrogen atom ([H]),434.7
C-B,O[B]O + [CH]1OC1C1CO1,460.6
O-H,[O]B(O)C1OC1C1CO1 + hydrogen atom ([H]),488.1
B-O,hydroxyl radical ([OH]) + O[B]C1OC1C1CO1,631.7

OC1OC1F:

bond,radicals formed,enthalpy of homolysis (kJ/mol)
C-H,O[C]1OC1F + hydrogen atom ([H]),438.7
C-H,OC1O[C]1F + hydrogen atom ([H]),441.0
C-O,hydroxyl radical ([OH]) + FC1[CH]O1,445.2
C-F,OC1[CH]O1 + fluorine atom ([F]),505.6

OC1OC1[SiH3]:

bond,radicals formed,enthalpy of homolysis (kJ/mol)
C-Si,OC1[CH]O1 + [SiH3],360.4
Si-H,OC1OC1[SiH2] + hydrogen atom ([H]),385.3
C-H,OC1O[C]1[SiH3] + hydrogen atom ([H]),396.7
C-H,O[C]1OC1[SiH3] + hydrogen atom ([H]),428.4
C-O,hydroxyl radical ([OH]) + [SiH3]C1[CH]O1,441.7

OCCC1OC1[SiH3]:

bond,radicals formed,enthalpy of homolysis (kJ/mol)
C-C,[CH2]O + [CH2]C1OC1[SiH3],357.0
C-Si,OCCC1[CH]O1 + [SiH3],368.5
Si-H,OCCC1OC1[SiH2] + hydrogen atom ([H]),385.1
C-H,O[CH]CC1OC1[SiH3] + hydrogen atom ([H]),392.1
C-O,hydroxyl radical ([OH]) + [CH2]CC1OC1[SiH3],399.6
C-H,OCCC1O[C]1[SiH3] + hydrogen atom ([H]),406.0
C-C,[CH2]CO + [SiH3]C1[CH]O1,407.8
C-H,OC[CH]C1OC1[SiH3] + hydrogen atom ([H]),408.3
C-H,OCC[C]1OC1[SiH3] + hydrogen atom ([H]),427.0
O-H,[O]CCC1OC1[SiH3] + hydrogen atom ([H]),443.1